# Geometry of C/N=C(/CCO)C(N)=O, C5H10N2O2, computed (isolated molecules, Å, at the energy minimum)

Rotational constants (GHz): 2.181, 1.286, 0.973

19
C5H10N2O2
H -3.20 0.77 -0.26
C -0.05 0.59 -0.27
H 1.54 -2.03 -1.85
C 1.03 -0.09 -1.08
H 0.99 0.31 -2.09
H 1.16 0.44 2.84
H -2.43 2.34 -0.42
N -1.21 0.71 -0.79
H -0.20 -1.78 -1.55
C -2.29 1.33 -0.05
N 0.88 0.16 1.91
H 0.68 -3.06 0.12
C 0.81 -1.59 -1.17
O 0.97 -2.14 0.14
H -2.13 1.38 1.03
C 0.32 1.10 1.11
H 1.00 -0.78 1.59
H 2.01 0.11 -0.66
O 0.13 2.25 1.44